A relaxed molecule, calculated positions (Å). Atoms in the order of the SMILES, hydrogens last

30
C13H16O
C 0.632 -3.982 2.447
C 1.892 -3.441 2.224
C 2.080 -2.513 1.205
C 1.017 -2.115 0.397
C 1.210 -1.090 -0.690
C 0.439 0.173 -0.421
O -0.959 0.134 -0.742
C -0.099 1.001 -1.498
C -0.351 2.466 -1.344
C -0.667 3.035 0.057
C -1.706 3.966 -0.607
C -1.720 3.012 -1.821
C -0.246 -2.665 0.628
C -0.436 -3.592 1.645
H 0.483 -4.703 3.239
H 2.728 -3.741 2.840
H 3.063 -2.093 1.034
H 2.271 -0.846 -0.780
H 0.880 -1.490 -1.651
H 0.645 0.657 0.529
H 0.062 0.655 -2.516
H 0.464 3.024 -1.811
H 0.148 3.489 0.617
H -1.156 2.277 0.667
H -2.644 4.130 -0.081
H -1.269 4.929 -0.865
H -1.779 3.445 -2.817
H -2.485 2.244 -1.708
H -1.078 -2.355 0.010
H -1.419 -4.010 1.812

Bonds of each atom but hydrogen, with their lengths:
C1: C2 1.389, C14 1.391, H15 1.081
C2: C1 1.389, C3 1.391, H16 1.081
C3: C2 1.391, C4 1.393, H17 1.083
C4: C3 1.393, C5 1.506, C13 1.397
C5: C4 1.506, C6 1.504, H18 1.092, H19 1.092
C6: C5 1.504, O7 1.435, C8 1.461, H20 1.086
O7: C6 1.435, C8 1.436
C8: C6 1.461, O7 1.436, C9 1.494, H21 1.087
C9: C8 1.494, C10 1.545, C12 1.549, H22 1.093
C10: C9 1.545, C11 1.545, H23 1.088, H24 1.089
C11: C10 1.545, C12 1.544, H25 1.088, H26 1.089
C12: C9 1.549, C11 1.544, H27 1.088, H28 1.090
C13: C4 1.397, C14 1.389, H29 1.082
C14: C1 1.391, C13 1.389, H30 1.081

Aromatic bonds: C1:C2, C1:C14, C2:C3, C3:C4, C4:C13, C13:C14

SMILES: c1ccc(C[C@@H]2O[C@H]2C2CCC2)cc1